**Calculated reaction thermochemistry (gas phase, 298.15 K, from a machine-learned potential, ±2 kJ/mol)**

reaction                                                                   ΔH (kJ/mol)  Gibbs energy of reaction (kJ/mol)
C#CCC(C)CCl + ClCl (chlorine) -> C#CC(Cl)C(C)CCl + Cl (hydrogen chloride)  -112         -109
C#CCC(C)CCl + C (methane) -> C#CCC (ethylacetylene) + CCCCl                21           11
C#CCC(C)CCl + ClCl (chlorine) -> C#CCC(C)C(Cl)Cl + Cl (hydrogen chloride)  -114         -111
C#CCC(C)CCl + O (water) -> C#CCC(C)CO + Cl (hydrogen chloride)             27           29